**Calculated electron affinities of radicals (gas phase, 298.15 K, ±0.02 eV)**

radical	anion	electron affinity (eV)
[S]C=COc1ccccc1	[S-]C=COc1ccccc1	2.186
[S]C=CS	[S-]C=CS	2.302
[S]C=CCc1ccccc1	[S-]C=CCc1ccccc1	2.358